## Reaction thermochemistry (calculated, isolated molecules, 298.15 K, from a machine-learned potential, ±0.02 eV)

reaction: heat of reaction (eV); Gibbs energy of reaction (eV)
- O=C(CS)OCCl + ClCl (chlorine) = O=C(CS)OC(Cl)Cl + Cl (hydrogen chloride): -1.091; -1.065
- O=C(CS)OCCl + C (methane) = CCS + O=COCCl: 0.389; 0.295